## Vibrations, computed (gas phase, harmonic)

### C=CC[C@@H](OC(F)(F)F)c1ccccc1, C11H11F3O

Frequencies (harmonic, cm-1): 26, 35, 53, 54, 70, 128, 157, 201, 226, 290, 321, 354, 409, 446, 458, 485, 548, 590, 616, 631, 644, 679, 694, 712, 777, 795, 860, 884, 932, 940, 946, 977, 990, 1008, 1018, 1026, 1047, 1059, 1077, 1101, 1149, 1175, 1187, 1199, 1230, 1240, 1268, 1314, 1316, 1324, 1331, 1352, 1378, 1409, 1462, 1489, 1492, 1534, 1636, 1656, 1695, 3040, 3076, 3103, 3144, 3162, 3174, 3182, 3190, 3200, 3210, 3238
Zero-point energy: 5.444 eV
Entropy at 298.15 K (vibrations below 60 cm^-1 counted as 60): 496.2 J/(mol K)
Rotational constants (GHz): 0.697, 0.477, 0.338

### NCNCF, C2H7FN2

Frequencies (harmonic, cm-1): 111, 151, 298, 398, 433, 565, 685, 844, 899, 910, 994, 1103, 1132, 1214, 1267, 1343, 1394, 1414, 1417, 1496, 1518, 1531, 1676, 3064, 3084, 3117, 3152, 3516, 3570, 3602
Zero-point energy: 2.845 eV
Entropy at 298.15 K (vibrations below 60 cm^-1 counted as 60): 316.2 J/(mol K)
Rotational constants (GHz): 8.214, 3.734, 2.834

### COc1cc(/N=N/c2cc(/C=N\O)nc(NO)c2)nnc1Cl, C11H10ClN7O3

Frequencies (harmonic, cm-1): 9, 30, 43, 50, 77, 101, 112, 122, 136, 147, 175, 187, 199, 200, 220, 261, 280, 295, 334, 358, 380, 400, 437, 456, 463, 482, 511, 521, 546, 583, 608, 630, 659, 686, 697, 736, 742, 767, 786, 804, 820, 872, 881, 889, 899, 912, 966, 996, 1003, 1023, 1031, 1068, 1109, 1119, 1141, 1172, 1179, 1183, 1210, 1224, 1297, 1314, 1347, 1374, 1397, 1408, 1418, 1427, 1467, 1487, 1504, 1508, 1512, 1542, 1573, 1589, 1614, 1619, 1640, 1657, 3037, 3113, 3179, 3186, 3230, 3242, 3245, 3407, 3537, 3818
Zero-point energy: 6.113 eV
Entropy at 298.15 K (vibrations below 60 cm^-1 counted as 60): 612.2 J/(mol K)
Rotational constants (GHz): 0.555, 0.092, 0.079

### O=C(Nc1ccc2c(c1)CC2)N[C@@H]1CCNN1, C12H16N4O

Frequencies (harmonic, cm-1): 23, 36, 46, 67, 93, 118, 157, 183, 200, 234, 284, 305, 321, 400, 409, 448, 499, 555, 572, 611, 622, 702, 706, 747, 762, 768, 785, 797, 803, 829, 834, 855, 871, 912, 916, 917, 934, 946, 951, 963, 985, 1035, 1038, 1045, 1071, 1097, 1101, 1110, 1158, 1175, 1192, 1200, 1212, 1235, 1251, 1265, 1270, 1284, 1304, 1319, 1327, 1346, 1359, 1382, 1430, 1456, 1467, 1470, 1488, 1503, 1523, 1525, 1536, 1606, 1651, 1660, 1769, 3036, 3061, 3065, 3067, 3077, 3109, 3110, 3124, 3130, 3163, 3193, 3248, 3470, 3496, 3533, 3612
Zero-point energy: 7.595 eV
Entropy at 298.15 K (vibrations below 60 cm^-1 counted as 60): 513.5 J/(mol K)
Rotational constants (GHz): 1.413, 0.204, 0.184

### CCC/C(=N/Cc1ccc(OC)cc1)OC, C13H19NO2

Frequencies (harmonic, cm-1): 12, 19, 50, 54, 77, 92, 104, 140, 146, 171, 204, 234, 251, 254, 258, 282, 336, 347, 384, 424, 475, 515, 530, 543, 586, 624, 653, 714, 757, 767, 827, 830, 844, 864, 888, 931, 944, 979, 1000, 1031, 1062, 1077, 1087, 1124, 1126, 1131, 1138, 1178, 1181, 1183, 1188, 1213, 1221, 1249, 1257, 1266, 1282, 1328, 1334, 1335, 1340, 1385, 1417, 1421, 1451, 1472, 1472, 1479, 1486, 1498, 1505, 1509, 1514, 1514, 1516, 1518, 1555, 1631, 1668, 1744, 3004, 3018, 3020, 3032, 3036, 3043, 3055, 3065, 3084, 3091, 3116, 3117, 3118, 3154, 3157, 3163, 3202, 3204, 3218
Zero-point energy: 8.189 eV
Entropy at 298.15 K (vibrations below 60 cm^-1 counted as 60): 561.7 J/(mol K)
Rotational constants (GHz): 0.990, 0.202, 0.169

### CCC/C(=N\Cc1ccc(OC)cc1)OC, C13H19NO2

Frequencies (harmonic, cm-1): 32, 40, 54, 72, 87, 98, 145, 160, 187, 194, 220, 252, 260, 276, 290, 323, 357, 374, 404, 421, 459, 500, 520, 569, 627, 647, 669, 716, 762, 770, 820, 830, 841, 853, 882, 910, 942, 982, 1010, 1030, 1032, 1069, 1084, 1101, 1108, 1128, 1142, 1183, 1184, 1193, 1214, 1225, 1229, 1247, 1255, 1285, 1293, 1325, 1334, 1342, 1370, 1377, 1387, 1422, 1452, 1477, 1478, 1479, 1489, 1497, 1506, 1507, 1508, 1509, 1518, 1520, 1554, 1630, 1665, 1724, 3019, 3021, 3034, 3045, 3053, 3055, 3068, 3086, 3090, 3111, 3114, 3125, 3130, 3158, 3163, 3166, 3187, 3205, 3218
Zero-point energy: 8.225 eV
Entropy at 298.15 K (vibrations below 60 cm^-1 counted as 60): 543.7 J/(mol K)
Rotational constants (GHz): 1.014, 0.280, 0.264